Calculated conformers (gas phase, atoms numbered as in the SMILES, hydrogens last, from a machine-learned potential, ±0.1 kcal/mol)

C=CC[C@H]1CC[C@H](OC)C1:

| conformer | shape | relative energy (kcal/mol) |
| --- | --- | --- |
| 1 | C1-C2-C3-C4 120°; C2-C3-C4-C5 178°; C6-C7-O8-C9 166° | 0.00 |
| 2 | C1-C2-C3-C4 -118°; C2-C3-C4-C5 64°; C6-C7-O8-C9 74° | 0.10 |
| 3 | C1-C2-C3-C4 119°; C2-C3-C4-C5 180°; C6-C7-O8-C9 73° | 0.18 |
| 4 | C1-C2-C3-C4 -119°; C2-C3-C4-C5 64°; C6-C7-O8-C9 171° | 0.20 |
| 5 | C1-C2-C3-C4 -118°; C2-C3-C4-C5 -180°; C6-C7-O8-C9 70° | 0.48 |

C=CC[C@H]1CC[C@H](P(C)C)C1:

| conformer | shape | relative energy (kcal/mol) |
| --- | --- | --- |
| 1 | C1-C2-C3-C4 -118°; C2-C3-C4-C5 65°; C6-C7-P8-C9 68° | 0.00 |
| 2 | C1-C2-C3-C4 -119°; C2-C3-C4-C5 67°; C6-C7-P8-C9 73° | 0.24 |
| 3 | C1-C2-C3-C4 -117°; C2-C3-C4-C5 179°; C6-C7-P8-C9 168° | 0.26 |
| 4 | C1-C2-C3-C4 -7°; C2-C3-C4-C5 174°; C6-C7-P8-C9 69° | 0.74 |
| 5 | C1-C2-C3-C4 117°; C2-C3-C4-C5 179°; C6-C7-P8-C9 -178° | 0.88 |

C=CC[C@H]1CC[C@@H](P(C)C)C1:

| conformer | shape | relative energy (kcal/mol) |
| --- | --- | --- |
| 1 | C1-C2-C3-C4 119°; C2-C3-C4-C5 178°; C6-C7-P8-C9 -172° | 0.00 |
| 2 | C1-C2-C3-C4 -118°; C2-C3-C4-C5 65°; C6-C7-P8-C9 -172° | 0.06 |
| 3 | C1-C2-C3-C4 -115°; C2-C3-C4-C5 180°; C6-C7-P8-C9 -172° | 0.21 |
| 4 | C1-C2-C3-C4 -121°; C2-C3-C4-C5 63°; C6-C7-P8-C9 -67° | 0.33 |
| 5 | C1-C2-C3-C4 8°; C2-C3-C4-C5 71°; C6-C7-P8-C9 -171° | 0.95 |

C=CC[C@H]1CC[C@H](c2ccc(C#N)cc2)C1:

| conformer | shape | relative energy (kcal/mol) |
| --- | --- | --- |
| 1 | C1-C2-C3-C4 118°; C2-C3-C4-C5 179°; C6-C7-C8-C9 -68° | 0.00 |
| 2 | C1-C2-C3-C4 -118°; C2-C3-C4-C5 65°; C6-C7-C8-C9 -68° | 0.03 |
| 3 | C1-C2-C3-C4 -117°; C2-C3-C4-C5 64°; C6-C7-C8-C9 117° | 0.04 |
| 4 | C1-C2-C3-C4 -116°; C2-C3-C4-C5 179°; C6-C7-C8-C9 110° | 0.14 |
| 5 | C1-C2-C3-C4 116°; C2-C3-C4-C5 64°; C6-C7-C8-C9 109° | 0.25 |

C=CC[C@H]1CC[C@@H](c2ccc(C(F)(F)F)cc2)C1:

| conformer | shape | relative energy (kcal/mol) |
| --- | --- | --- |
| 1 | C1-C2-C3-C4 117°; C2-C3-C4-C5 177°; C6-C7-C8-C9 -119°; C10-C11-C12-F13 -75° | 0.00 |
| 2 | C1-C2-C3-C4 -118°; C2-C3-C4-C5 66°; C6-C7-C8-C9 -126°; C10-C11-C12-F13 -143° | 0.02 |
| 3 | C1-C2-C3-C4 -117°; C2-C3-C4-C5 65°; C6-C7-C8-C9 -128°; C10-C11-C12-F13 -150° | 0.08 |
| 4 | C1-C2-C3-C4 117°; C2-C3-C4-C5 179°; C6-C7-C8-C9 52°; C10-C11-C12-F13 -29° | 0.09 |
| 5 | C1-C2-C3-C4 -115°; C2-C3-C4-C5 179°; C6-C7-C8-C9 62°; C10-C11-C12-F13 45° | 0.20 |

C=CC[C@H]1CC[C@@H](c2ccc(N)cc2)C1:

| conformer | shape | relative energy (kcal/mol) |
| --- | --- | --- |
| 1 | C1-C2-C3-C4 118°; C2-C3-C4-C5 177°; C6-C7-C8-C9 -120°; C10-C11-N12-H29 -27° | 0.00 |
| 2 | C1-C2-C3-C4 119°; C2-C3-C4-C5 178°; C6-C7-C8-C9 60°; C10-C11-N12-H29 157° | 0.01 |
| 3 | C1-C2-C3-C4 -117°; C2-C3-C4-C5 67°; C6-C7-C8-C9 -118°; C10-C11-N12-H29 -27° | 0.03 |
| 4 | C1-C2-C3-C4 117°; C2-C3-C4-C5 -179°; C6-C7-C8-C9 -117°; C10-C11-N12-H29 155° | 0.09 |
| 5 | C1-C2-C3-C4 -118°; C2-C3-C4-C5 64°; C6-C7-C8-C9 -128°; C10-C11-N12-H29 155° | 0.22 |